## Conformers (calculated, isolated molecules, atoms numbered as in the SMILES, hydrogens last, from a machine-learned potential, ±0.4 kJ/mol)

### CN(CC=O)[C@](N)(B(O)O)[C@](C)(CF)c1conn1

conformer: shape, energy above the lowest (kJ/mol)
- 1: C1-N2-C3-C4 70°; N2-C3-C4-O5 -143°; C1-N2-C6-N7 139°; N2-C6-N7-H26 179°; N2-C6-B8-O9 86°; hydrogen bond N7-H···N19 2.15 Å; hydrogen bond O9-H···N7 2.15 Å, 0.0
- 2: C1-N2-C3-C4 -137°; N2-C3-C4-O5 -147°; C1-N2-C6-N7 -50°; N2-C6-N7-H26 -72°; N2-C6-B8-O9 -65°, 13.1
- 3: C1-N2-C3-C4 77°; N2-C3-C4-O5 -145°; C1-N2-C6-N7 -170°; N2-C6-N7-H26 75°; N2-C6-B8-O9 147°, 13.9
- 4: C1-N2-C3-C4 -72°; N2-C3-C4-O5 -11°; C1-N2-C6-N7 60°; N2-C6-N7-H26 -166°; N2-C6-B8-O9 143°, 18.2
- 5: C1-N2-C3-C4 70°; N2-C3-C4-O5 -148°; C1-N2-C6-N7 71°; N2-C6-N7-H26 -76°; N2-C6-B8-O9 -62°, 19.1

### CN(CC=O)[C@](N)(B(O)O)[C@@](C)(CF)c1conn1

- 1: C1-N2-C3-C4 -73°; N2-C3-C4-O5 150°; C1-N2-C6-N7 -60°; N2-C6-N7-H26 65°; N2-C6-B8-O9 -44°; hydrogen bond O10-H···N7 2.15 Å, 0.0
- 2: C1-N2-C3-C4 71°; N2-C3-C4-O5 -141°; C1-N2-C6-N7 67°; N2-C6-N7-H26 44°; N2-C6-B8-O9 122°, 20.5
- 3: C1-N2-C3-C4 164°; N2-C3-C4-O5 -43°; C1-N2-C6-N7 146°; N2-C6-N7-H26 102°; N2-C6-B8-O9 -83°, 21.6
- 4: C1-N2-C3-C4 -74°; N2-C3-C4-O5 155°; C1-N2-C6-N7 48°; N2-C6-N7-H26 65°; N2-C6-B8-O9 164°, 22.7
- 5: C1-N2-C3-C4 -78°; N2-C3-C4-O5 148°; C1-N2-C6-N7 179°; N2-C6-N7-H26 -167°; N2-C6-B8-O9 3°, 24.8

### CN(CC=O)[C@]1(CCC[C@H]2CCCO2)CCS[C@H]2CCC[C@H]21

- 1: C1-N2-C3-C4 -76°; N2-C3-C4-O5 -1°; C1-N2-C6-C7 -66°; N2-C6-C7-C8 -156°; C6-C7-C8-C9 -175°; N2 on C6 axial; C7 on C6 equatorial; C19 on C18 equatorial; C21 on C22 axial, 0.0
- 2: C1-N2-C3-C4 -73°; N2-C3-C4-O5 150°; C1-N2-C6-C7 -79°; N2-C6-C7-C8 69°; C6-C7-C8-C9 -109°; N2 on C6 axial; C7 on C6 equatorial; C19 on C18 equatorial; C21 on C22 axial, 3.3
- 3: C1-N2-C3-C4 69°; N2-C3-C4-O5 -149°; C1-N2-C6-C7 -62°; N2-C6-C7-C8 -57°; C6-C7-C8-C9 177°, 3.8
- 4: C1-N2-C3-C4 -144°; N2-C3-C4-O5 -148°; C1-N2-C6-C7 -89°; N2-C6-C7-C8 59°; C6-C7-C8-C9 177°; N2 on C6 axial; C7 on C6 equatorial; C19 on C18 equatorial; C21 on C22 axial, 4.4
- 5: C1-N2-C3-C4 -75°; N2-C3-C4-O5 142°; C1-N2-C6-C7 -87°; N2-C6-C7-C8 49°; C6-C7-C8-C9 78°; N2 on C6 axial; C7 on C6 equatorial; C19 on C18 equatorial; C21 on C22 axial, 4.6

### CN(CC=O)[C@]1(CCC[C@H]2CCCO2)CCS[C@H]2CCC[C@@H]21

- 1: C1-N2-C3-C4 -73°; N2-C3-C4-O5 146°; C1-N2-C6-C7 -37°; N2-C6-C7-C8 -66°; C6-C7-C8-C9 173°; N2 on C6 axial; C7 on C6 equatorial; C19 on C18 equatorial; C21 on C22 equatorial, 0.0
- 2: C1-N2-C3-C4 -76°; N2-C3-C4-O5 -2°; C1-N2-C6-C7 -73°; N2-C6-C7-C8 177°; C6-C7-C8-C9 -179°; N2 on C6 axial; C7 on C6 equatorial; C19 on C18 equatorial; C21 on C22 equatorial, 3.1
- 3: C1-N2-C3-C4 71°; N2-C3-C4-O5 -155°; C1-N2-C6-C7 -174°; N2-C6-C7-C8 68°; C6-C7-C8-C9 -70°, 7.9
- 4: C1-N2-C3-C4 -74°; N2-C3-C4-O5 -138°; C1-N2-C6-C7 -178°; N2-C6-C7-C8 59°; C6-C7-C8-C9 -168°, 9.6
- 5: C1-N2-C3-C4 -104°; N2-C3-C4-O5 -146°; C1-N2-C6-C7 -86°; N2-C6-C7-C8 43°; C6-C7-C8-C9 -173°; N2 on C6 axial; C7 on C6 equatorial; C19 on C18 equatorial; C21 on C22 equatorial, 12.0